## Conformers (computed, gas phase, atoms numbered as in the SMILES, hydrogens last, ±0.004 eV)

### C=C[C@H]1C[C@@H](SC)OC1=O

conformer: shape | relative energy (eV)
1: C1-C2-C3-C4 16°; C4-C5-S6-C7 -175° | 0.000
2: C1-C2-C3-C4 119°; C4-C5-S6-C7 -175° | 0.016
3: C1-C2-C3-C4 17°; C4-C5-S6-C7 60° | 0.033
4: C1-C2-C3-C4 -124°; C4-C5-S6-C7 -180° | 0.054
5: C1-C2-C3-C4 -117°; C4-C5-S6-C7 -175° | 0.057

### CO[C@]1(NO)CCOC[C@@H]1C

1: C1-O2-C3-N4 63°; O2-C3-N4-O5 -74°; C3-N4-O5-H16 -122°; O2 on C3 axial; N4 on C3 equatorial; C11 on C10 equatorial | 0.000
2: C1-O2-C3-N4 -58°; O2-C3-N4-O5 -75°; C3-N4-O5-H16 110°; O2 on C3 equatorial; N4 on C3 axial; C11 on C10 axial | 0.042
3: C1-O2-C3-N4 49°; O2-C3-N4-O5 42°; C3-N4-O5-H16 124°; O2 on C3 axial; N4 on C3 equatorial; C11 on C10 equatorial | 0.062
4: C1-O2-C3-N4 61°; O2-C3-N4-O5 -180°; C3-N4-O5-H16 -122°; O2 on C3 axial; N4 on C3 equatorial; C11 on C10 equatorial | 0.133
5: C1-O2-C3-N4 -34°; O2-C3-N4-O5 -173°; C3-N4-O5-H16 -124°; O2 on C3 axial; N4 on C3 equatorial; C11 on C10 equatorial | 0.174

### C=CC[C@H]1CCC=C1C(F)(F)F

1: C1-C2-C3-C4 114°; C2-C3-C4-C5 -58°; C7-C8-C9-F10 -10° | 0.000
2: C1-C2-C3-C4 -119°; C2-C3-C4-C5 63°; C7-C8-C9-F10 114° | 0.007
3: C1-C2-C3-C4 -114°; C2-C3-C4-C5 -55°; C7-C8-C9-F10 -127° | 0.023
4: C1-C2-C3-C4 116°; C2-C3-C4-C5 70°; C7-C8-C9-F10 -7° | 0.040
5: C1-C2-C3-C4 10°; C2-C3-C4-C5 67°; C7-C8-C9-F10 -128° | 0.052